Effects of one substituent, computed (gas phase, 298.15 K, machine-learned potential, ±0.5 kcal/mol)

Bond dissociation enthalpy:

substituent: molecule, product, bond dissociation enthalpy (kcal/mol)
formyl: CC1=CC1C=O, CC1=C[C]1C=O + [H], 91.0
methoxymethyl: COCC1C=C1C, COC[C]1C=C1C + [H], 99.2
benzyl: CC1=CC1Cc1ccccc1, CC1=C[C]1Cc1ccccc1 + [H], 98.5
H: CC1=CC1, CC1=C[CH]1 + [H], 99.1
aminomethyl: CC1=CC1CN, CC1=C[C]1CN + [H], 98.4
carboxy: CC1=CC1C(=O)O, CC1=C[C]1C(=O)O + [H], 97.1
cyanomethyl: CC1=CC1CC#N, CC1=C[C]1CC#N + [H], 99.5
methyl: CC1=CC1C, C[C]1C=C1C + [H], 98.1

Oxime formation with NO:

substituent: molecule, product, reaction enthalpy (kcal/mol)
trifluoromethoxy: O=CCC(=O)OC(F)(F)F, O=C(CC=NO)OC(F)(F)F + O, -15.3
methylsulfonyl: CS(=O)(=O)C(=O)CC=O, CS(=O)(=O)C(=O)CC=NO + O, -14.6
hydroxy: O=CCC(=O)O, O=C(O)CC=NO + O, -14.8
acetoxy: CC(=O)OC(=O)CC=O, CC(=O)OC(=O)CC=NO + O, -13.4
methylsulfinyl: CS(=O)C(=O)CC=O, CS(=O)C(=O)CC=NO + O, -12.8
amino: NC(=O)CC=O, NC(=O)CC=NO + O, -13.4
H: O=CCC=O, O=CCC=NO + O, -15.0
chloro: O=CCC(=O)Cl, O=C(Cl)CC=NO + O, -14.6
mercapto: O=CCC(=O)S, O=C(S)CC=NO + O, -13.7
methoxy: COC(=O)CC=O, COC(=O)CC=NO + O, -14.7
fluoro: O=CCC(=O)F, O=C(F)CC=NO + O, -15.2
methylthio: CSC(=O)CC=O, CSC(=O)CC=NO + O, -13.4
dimethylamino: CN(C)C(=O)CC=O, CN(C)C(=O)CC=NO + O, -13.5
nitro: O=CCC(=O)[N+](=O)[O-], O=C(CC=NO)[N+](=O)[O-] + O, -14.5
phenoxy: O=CCC(=O)Oc1ccccc1, O=C(CC=NO)Oc1ccccc1 + O, -14.7
acetamido: CC(=O)NC(=O)CC=O, CC(=O)NC(=O)CC=NO + O, -14.6
bromo: O=CCC(=O)Br, O=C(Br)CC=NO + O, -14.7

Proton affinity:

substituent: molecule, product, proton affinity (kcal/mol)
oxiranyl: O=C(O)CCC(=O)CC1CO1, O=C(O)CCC(=[OH+])CC1CO1, 213.2
phenyl: O=C(O)CCC(=O)Cc1ccccc1, O=C(O)CCC(=[OH+])Cc1ccccc1, 213.0
hydroxymethyl: O=C(O)CCC(=O)CCO, O=C(O)CCC(=[OH+])CCO, 213.2
H: CC(=O)CCC(=O)O, CC(=[OH+])CCC(=O)O, 209.1
benzyl: O=C(O)CCC(=O)CCc1ccccc1, O=C(O)CCC(=[OH+])CCc1ccccc1, 214.8
carboxymethyl: O=C(O)CCC(=O)CCC(=O)O, O=C(O)CCC(=[OH+])CCC(=O)O, 214.4
hydroxy: O=C(O)CCC(=O)CO, O=C(O)CCC(=[OH+])CO, 204.1